Bond lengths and angles, calculated (gas phase, atoms numbered as in the SMILES, hydrogens last):

NN[C@@H]1CC[C@@](OC(F)(F)F)(Sc2nnn[nH]2)C1:

bond: length (Å)
N1-N2: 1.430
N2-C3: 1.460
C3-C4: 1.543
C4-C5: 1.530
C5-C6: 1.527
C6-O7: 1.441
O7-C8: 1.337
C8-F9: 1.320
C8-F10: 1.346
C8-F11: 1.335
C6-S12: 1.832
S12-C13: 1.742
C13:N14: 1.320
N14:N15: 1.356
N15:N16: 1.295
N16:N17: 1.335
C6-C18: 1.523
C18-C3: 1.533
N17:C13: 1.344

angle: value (degrees)
N1-N2-C3: 109.1
N2-C3-C4: 111.2
N2-C3-C18: 108.7
C4-C3-C18: 106.3
C3-C4-C5: 105.7
C4-C5-C6: 104.1
C5-C6-O7: 105.9
C5-C6-S12: 105.0
C5-C6-C18: 103.1
O7-C6-S12: 113.1
O7-C6-C18: 114.3
S12-C6-C18: 114.0
C6-O7-C8: 121.7
O7-C8-F9: 108.1

O=C(/C=C/C1CC1)Cc1ccco1:

bond: length (Å)
O1=C2: 1.217
C2-C3: 1.471
C3=C4: 1.341
C4-C5: 1.464
C5-C6: 1.513
C6-C7: 1.493
C2-C8: 1.527
C8-C9: 1.490
C9:C10: 1.357
C10:C11: 1.432
C11:C12: 1.353
C12:O13: 1.362
C7-C5: 1.513
O13:C9: 1.365

angle: value (degrees)
O1-C2-C3: 120.5
O1-C2-C8: 119.6
C3-C2-C8: 119.8
C2-C3-C4: 124.5
C3-C4-C5: 124.5
C4-C5-C6: 118.0
C4-C5-C7: 118.2
C6-C5-C7: 59.1
C5-C6-C7: 60.4
C6-C7-C5: 60.5
C2-C8-C9: 111.9
C8-C9-C10: 132.8
C8-C9-O13: 117.2
C10-C9-O13: 110.0